## Reaction enthalpies from bond strengths (calculated, isolated molecules, 298.15 K, bond dissociation enthalpies in kJ/mol, ±1.8 kJ/mol)

OCC[SiH3] + OO -> OCC(O)[SiH3] + O
Broken: C-H in OCC[SiH3] 407.1, O-O in OO 209.5
Formed: C-O in OCC(O)[SiH3] 372.8, H-O in O 496.4
ΔH = 616.6 - 869.2 = -252.6 kJ/mol